Conformers, calculated (isolated molecules, atoms numbered as in the SMILES, hydrogens last, from a machine-learned potential, ±0.4 kJ/mol):

**C[C@@H](COC(=O)ONc1cnon1)[C@@H]1C[C@@H]2CCN[C@@H]2O1**

conformer  shape                                                                                                                   ΔE (kJ/mol)
1          C1-C2-C3-O4 59°; C2-C3-O4-C5 94°; C3-O4-C5-O6 13°; O4-C5-O7-N8 -178°; C5-O7-N8-C9 103°; hydrogen bond N8-H···O6 2.04 Å  0.0
2          C1-C2-C3-O4 -176°; C2-C3-O4-C5 79°; C3-O4-C5-O6 5°; O4-C5-O7-N8 -176°; C5-O7-N8-C9 94°                                  3.0
3          C1-C2-C3-O4 -59°; C2-C3-O4-C5 -82°; C3-O4-C5-O6 -1°; O4-C5-O7-N8 -177°; C5-O7-N8-C9 97°                                 3.6
4          C1-C2-C3-O4 65°; C2-C3-O4-C5 -106°; C3-O4-C5-O6 -3°; O4-C5-O7-N8 -177°; C5-O7-N8-C9 89°                                 4.1
5          C1-C2-C3-O4 66°; C2-C3-O4-C5 -175°; C3-O4-C5-O6 0°; O4-C5-O7-N8 -174°; C5-O7-N8-C9 82°                                  6.1

**C[C@@H](COC(=O)ONc1cnon1)[C@@H]1C[C@@H]2CCN[C@H]2O1**

conformer  shape                                                                                                                    ΔE (kJ/mol)
1          C1-C2-C3-O4 -58°; C2-C3-O4-C5 -80°; C3-O4-C5-O6 -1°; O4-C5-O7-N8 -176°; C5-O7-N8-C9 93°                                  0.0
2          C1-C2-C3-O4 174°; C2-C3-O4-C5 72°; C3-O4-C5-O6 4°; O4-C5-O7-N8 171°; C5-O7-N8-C9 -93°                                    2.5
3          C1-C2-C3-O4 -63°; C2-C3-O4-C5 -178°; C3-O4-C5-O6 -2°; O4-C5-O7-N8 177°; C5-O7-N8-C9 -97°                                 4.7
4          C1-C2-C3-O4 65°; C2-C3-O4-C5 -106°; C3-O4-C5-O6 -5°; O4-C5-O7-N8 176°; C5-O7-N8-C9 -98°                                  4.9
5          C1-C2-C3-O4 -64°; C2-C3-O4-C5 179°; C3-O4-C5-O6 1°; O4-C5-O7-N8 -178°; C5-O7-N8-C9 103°; hydrogen bond N8-H···O6 2.05 Å  8.0

**C[C@@H](COC(=O)ONc1cnon1)[C@@H]1C[C@H]2CCN[C@@H]2O1**

conformer  shape                                                                                                                     ΔE (kJ/mol)
1          C1-C2-C3-O4 174°; C2-C3-O4-C5 64°; C3-O4-C5-O6 10°; O4-C5-O7-N8 -174°; C5-O7-N8-C9 -106°                                  0.0
2          C1-C2-C3-O4 -64°; C2-C3-O4-C5 -178°; C3-O4-C5-O6 0°; O4-C5-O7-N8 178°; C5-O7-N8-C9 -101°; hydrogen bond N8-H···O6 2.06 Å  1.4
3          C1-C2-C3-O4 -60°; C2-C3-O4-C5 -81°; C3-O4-C5-O6 -3°; O4-C5-O7-N8 177°; C5-O7-N8-C9 -101°; hydrogen bond N8-H···O6 2.06 Å  5.3
4          C1-C2-C3-O4 -64°; C2-C3-O4-C5 102°; C3-O4-C5-O6 1°; O4-C5-O7-N8 174°; C5-O7-N8-C9 -91°                                    8.0

**NCCC(=O)[C@@H]1C[C@]2(F)O[C@@H]2S1**

conformer  shape                                                                    ΔE (kJ/mol)
1          H13-N1-C2-C3 77°; N1-C2-C3-C4 -63°; C2-C3-C4-O5 -12°; C3-C4-C6-C7 156°   0.0
2          H13-N1-C2-C3 167°; N1-C2-C3-C4 -65°; C2-C3-C4-O5 -69°; C3-C4-C6-C7 175°  4.3
3          H13-N1-C2-C3 68°; N1-C2-C3-C4 -53°; C2-C3-C4-O5 85°; C3-C4-C6-C7 154°    4.8
4          H13-N1-C2-C3 66°; N1-C2-C3-C4 65°; C2-C3-C4-O5 59°; C3-C4-C6-C7 80°      5.8
5          H13-N1-C2-C3 176°; N1-C2-C3-C4 -176°; C2-C3-C4-O5 -7°; C3-C4-C6-C7 151°  7.2

**C[Si](C)(C)BCC1CC1**

conformer  shape                                                    ΔE (kJ/mol)
1          C1-Si2-B5-C6 121°; Si2-B5-C6-C7 180°; B5-C6-C7-C8 36°    0.0
2          C1-Si2-B5-C6 11°; Si2-B5-C6-C7 161°; B5-C6-C7-C8 -96°    1.1
3          C1-Si2-B5-C6 12°; Si2-B5-C6-C7 97°; B5-C6-C7-C8 -78°     1.1
4          C1-Si2-B5-C6 161°; Si2-B5-C6-C7 -161°; B5-C6-C7-C8 167°  2.1
5          C1-Si2-B5-C6 6°; Si2-B5-C6-C7 -83°; B5-C6-C7-C8 -71°     2.9

**C#C[C@@H]1CCN(SC)C1**

conformer  shape              ΔE (kJ/mol)
1          C5-N6-S7-C8 -66°   0.0
2          C5-N6-S7-C8 -65°   1.5
3          C5-N6-S7-C8 120°   4.2
4          C5-N6-S7-C8 120°   4.3
5          C5-N6-S7-C8 -116°  6.7